# Proton affinities (calculated, isolated molecules, 298.15 K, machine-learned potential, ±0.03 eV)

## Cc1ccc(C=NC(=O)CCN)cc1

ion formed	atom	proton affinity (eV)
Cc1ccc(C=[NH+]C(=O)CCN)cc1	N	10.192
Cc1ccc(C=NC(=O)CC[NH3+])cc1	N	10.024

## O=C(Nc1cnccn1)Nc1ccon1

ion formed	atom	proton affinity (eV)
O=C(Nc1ccon1)Nc1cncc[nH+]1	N	9.771
[OH+]=C(Nc1cnccn1)Nc1ccon1	O	9.582
O=C(Nc1cnccn1)Nc1cco[nH+]1	N	9.573
O=C(Nc1c[nH+]ccn1)Nc1ccon1	N	9.562

## C#CCCCCS

ion formed	atom	proton affinity (eV)
C#CCCCC[SH2+]	S	8.323